**Vibrations (calculated, isolated molecules, harmonic)**

C=C[C@H](C#N)N/C=C\c1ccc(C#N)cc1, C13H11N3

Harmonic vibrations (cm^-1): 22, 32, 51, 73, 98, 115, 144, 156, 211, 227, 240, 284, 349, 398, 408, 413, 424, 519, 548, 555, 566, 604, 643, 661, 663, 711, 729, 754, 788, 836, 862, 876, 891, 956, 973, 983, 994, 999, 1015, 1038, 1105, 1129, 1136, 1159, 1199, 1222, 1233, 1270, 1311, 1319, 1332, 1343, 1352, 1434, 1436, 1457, 1497, 1550, 1598, 1656, 1695, 1702, 2278, 2286, 3051, 3155, 3175, 3183, 3188, 3191, 3196, 3209, 3210, 3251, 3541
Zero-point energy: 5.694 eV
Entropy at 298.15 K (vibrations below 60 cm^-1 counted as 60): 516.1 J/(mol K)
Rotational constants (GHz): 1.011, 0.231, 0.212

COc1ccc(CC(=O)C[S@](C)=O)cc1, C11H14O3S

Harmonic vibrations (cm^-1): 27, 37, 40, 54, 94, 111, 147, 168, 206, 236, 254, 278, 312, 342, 354, 367, 397, 426, 458, 487, 528, 559, 614, 645, 673, 697, 729, 780, 810, 834, 848, 857, 890, 947, 960, 964, 983, 998, 1033, 1081, 1085, 1125, 1139, 1183, 1184, 1200, 1213, 1216, 1231, 1282, 1289, 1322, 1338, 1343, 1357, 1442, 1450, 1455, 1461, 1471, 1480, 1507, 1518, 1556, 1629, 1664, 1749, 3022, 3041, 3050, 3075, 3091, 3116, 3146, 3157, 3159, 3163, 3172, 3179, 3205, 3219
Zero-point energy: 6.317 eV
Entropy at 298.15 K (vibrations below 60 cm^-1 counted as 60): 524.5 J/(mol K)
Rotational constants (GHz): 1.140, 0.264, 0.232

NC(=O)c1ccc2nnsc2c1, C7H5N3OS

Harmonic vibrations (cm^-1): 55, 98, 167, 202, 263, 320, 350, 369, 429, 480, 502, 532, 560, 569, 602, 620, 696, 735, 757, 782, 838, 848, 924, 929, 981, 1072, 1100, 1146, 1159, 1243, 1290, 1334, 1376, 1389, 1435, 1491, 1594, 1628, 1647, 1762, 3196, 3216, 3219, 3600, 3733
Zero-point energy: 3.177 eV
Entropy at 298.15 K (vibrations below 60 cm^-1 counted as 60): 405.8 J/(mol K)
Rotational constants (GHz): 2.175, 0.510, 0.417